Distorted molecules, computed forces (eV/Å, ±0.009) and positions (Å). Atoms in the order of the SMILES, hydrogens last

**COC(=O)CC(=N)OCCCO**

Energy above the relaxed shape: 0.345 eV

C1: force (-0.484, -0.655, -1.169); at (-2.149, -3.268, -0.638)
O2: force (-0.058, 0.474, -0.036); at (-1.647, -1.970, -0.906)
C3: force (0.993, -2.183, -0.582); at (-0.536, -1.943, -1.638)
O4: force (-0.798, 1.927, 0.514); at (0.014, -2.968, -2.045)
C5: force (0.648, -0.246, -0.805); at (-0.078, -0.535, -1.881)
C6: force (-1.790, 2.266, -0.845); at (-0.149, 0.299, -0.658)
N7: force (1.253, -1.366, 0.991); at (-0.834, 1.399, -0.548)
O8: force (0.447, -0.263, 0.048); at (0.600, -0.187, 0.301)
C9: force (-0.349, -1.632, 2.582); at (0.525, 0.438, 1.565)
C10: force (2.209, 0.174, -0.144); at (1.639, 1.366, 1.864)
C11: force (-0.933, 0.392, 0.398); at (1.646, 2.592, 0.994)
O12: force (0.549, 0.588, 0.477); at (0.428, 3.310, 1.113)
H13: force (0.516, -0.313, 0.385); at (-1.421, -3.858, -0.128)
H14: force (0.128, 0.503, 0.724); at (-2.400, -3.798, -1.587)
H15: force (-0.336, 0.082, 0.180); at (-3.023, -3.132, -0.031)
H16: force (-0.106, -0.262, 0.166); at (0.960, -0.552, -2.228)
H17: force (-0.232, 0.040, 0.294); at (-0.637, -0.110, -2.716)
H18: force (-0.243, -0.073, -0.726); at (-1.386, 1.594, -1.354)
H19: force (0.119, -0.056, -0.222); at (-0.447, 0.909, 1.717)
H20: force (-0.370, 0.808, -1.025); at (0.623, -0.408, 2.320)
H21: force (-0.340, -0.230, -0.260); at (1.621, 1.688, 2.916)
H22: force (-1.154, 0.284, 0.116); at (2.648, 0.861, 1.731)
H23: force (0.195, -0.416, -0.984); at (1.812, 2.349, -0.028)
H24: force (0.309, 0.510, 0.230); at (2.453, 3.234, 1.290)
H25: force (-0.173, -0.354, -0.308); at (-0.237, 2.836, 0.610)

Bond to hydrogen, length, relaxed length, force on H away from its neighbour:
C1–H13 1.067 1.086 0.709
C1–H14 1.116 1.086 -0.884
C1–H15 1.073 1.083 0.386
C5–H16 1.095 1.087 -0.149
C5–H17 1.091 1.089 -0.091
N7–H18 0.996 1.013 0.708
C9–H19 1.091 1.087 -0.161
C9–H20 1.138 1.087 -1.312
C10–H21 1.100 1.093 -0.310
C10–H22 1.136 1.093 -1.165
C11–H23 1.064 1.096 1.071
C11–H24 1.073 1.088 0.601
O12–H25 0.959 0.968 0.456

**C=CC[C@@H]([SiH3])Cl**

Energy above the relaxed shape: 0.575 eV

C1: force (-0.263, -0.489, -0.697); at (-0.932, 0.834, 2.438)
C2: force (-2.678, 2.533, 1.673); at (0.077, 0.325, 1.654)
C3: force (-1.100, -0.602, 0.293); at (0.165, 0.568, 0.193)
C4: force (3.465, 3.070, -1.320); at (0.191, -0.814, -0.499)
Si5: force (1.638, -0.934, -1.311); at (0.209, -0.551, -2.342)
Cl6: force (-0.578, 0.027, -0.266); at (1.739, -1.652, -0.019)
H7: force (1.021, -0.325, 0.400); at (-1.828, 1.310, 1.959)
H8: force (0.497, -0.100, -1.280); at (-1.030, 0.733, 3.550)
H9: force (1.388, -0.915, 0.555); at (0.879, -0.107, 2.154)
H10: force (0.370, -0.128, -0.263); at (1.024, 1.186, -0.034)
H11: force (0.429, -0.418, 0.092); at (-0.734, 1.137, -0.131)
H12: force (-2.701, -2.201, 1.282); at (-0.592, -1.357, -0.192)
H13: force (-0.647, -0.092, 0.549); at (1.429, 0.225, -2.810)
H14: force (-0.549, 0.316, 0.054); at (-0.988, 0.075, -2.860)
H15: force (-0.293, 0.260, 0.239); at (0.410, -1.865, -3.036)

Bond to hydrogen, length, relaxed length, force on H away from its neighbour:
C1–H7 1.122 1.082 -1.124
C1–H8 1.121 1.080 -1.304
C2–H9 1.039 1.084 1.719
C3–H10 1.082 1.094 0.276
C3–H11 1.112 1.093 -0.587
C4–H12 1.001 1.090 3.700
Si5–H13 1.520 1.474 -0.735
Si5–H14 1.447 1.478 0.572
Si5–H15 1.500 1.472 -0.378

**C#CC[C@@H](CN)CC=C**

Energy above the relaxed shape: 0.243 eV

C1: force (0.003, 0.010, -0.010); at (-1.453, -1.633, 2.242)
C2: force (0.011, -0.006, 0.012); at (-1.455, -1.039, 1.192)
C3: force (0.246, -0.172, -0.012); at (-1.422, -0.305, -0.072)
C4: force (0.763, 0.255, -0.102); at (-0.129, 0.502, -0.258)
C5: force (-0.070, 0.057, -0.039); at (-0.079, 1.673, 0.715)
N6: force (-0.007, 0.043, 0.039); at (-1.168, 2.613, 0.452)
C7: force (-4.567, -3.532, 1.322); at (1.203, -0.303, -0.133)
C8: force (0.655, 0.813, 0.057); at (1.160, -1.541, -1.026)
C9: force (-0.046, -0.145, -0.060); at (1.997, -1.677, -2.055)
H10: force (0.001, -0.015, 0.012); at (-1.469, -2.157, 3.164)
H11: force (-0.010, 0.006, 0.011); at (-1.543, -1.011, -0.895)
H12: force (0.039, 0.038, -0.007); at (-2.263, 0.386, -0.105)
H13: force (-0.077, 0.051, -0.005); at (-0.154, 0.904, -1.276)
H14: force (0.006, -0.007, 0.008); at (-0.201, 1.290, 1.729)
H15: force (-0.014, 0.006, 0.007); at (0.914, 2.134, 0.660)
H16: force (-0.008, 0.001, -0.014); at (-1.264, 3.268, 1.215)
H17: force (0.000, -0.017, 0.007); at (-0.968, 3.159, -0.376)
H18: force (0.347, 0.488, -0.678); at (1.205, -0.691, 0.921)
H19: force (2.748, 1.979, -0.669); at (2.006, 0.272, -0.317)
H20: force (-0.020, 0.173, 0.162); at (0.444, -2.330, -0.822)
H21: force (0.007, -0.004, -0.039); at (1.977, -2.552, -2.688)
H22: force (-0.008, -0.023, -0.002); at (2.732, -0.915, -2.283)

Bond to hydrogen, length, relaxed length, force on H away from its neighbour:
C1–H10 1.061 1.061 0.018
C3–H11 1.091 1.091 -0.011
C3–H12 1.089 1.089 -0.006
C4–H13 1.095 1.095 0.025
C5–H14 1.091 1.091 0.009
C5–H15 1.096 1.096 -0.011
N6–H16 1.010 1.010 -0.009
N6–H17 1.012 1.012 -0.015
C7–H18 1.123 1.094 -0.804
C7–H19 1.005 1.091 3.452
C8–H20 1.085 1.085 -0.082
C9–H21 1.080 1.080 0.026
C9–H22 1.083 1.083 -0.021

**C[C@@H]1CCC=C1N(C)C**

Energy above the relaxed shape: 0.369 eV

C1: force (0.006, 0.017, -0.018); at (-0.559, 1.894, 0.956)
C2: force (0.000, 0.016, -0.028); at (0.372, 0.682, 0.939)
C3: force (0.019, 0.017, 0.004); at (1.842, 1.054, 0.687)
C4: force (0.001, 0.024, 0.016); at (2.049, 0.911, -0.830)
C5: force (-0.030, -0.023, 0.011); at (0.986, -0.080, -1.215)
C6: force (-0.008, 0.002, 0.006); at (0.060, -0.208, -0.247)
N7: force (0.120, 0.081, 0.003); at (-1.144, -0.904, -0.310)
C8: force (5.586, 2.501, -0.144); at (-1.320, -1.707, -1.500)
C9: force (0.007, 0.007, -0.024); at (-1.546, -1.597, 0.902)
H10: force (0.004, 0.001, 0.007); at (-0.350, 2.532, 1.814)
H11: force (-0.006, -0.010, 0.012); at (-0.422, 2.483, 0.048)
H12: force (-0.003, -0.005, 0.006); at (-1.603, 1.587, 0.997)
H13: force (0.001, -0.012, 0.019); at (0.275, 0.149, 1.885)
H14: force (-0.002, 0.005, -0.002); at (2.486, 0.340, 1.201)
H15: force (-0.006, -0.018, -0.007); at (2.082, 2.050, 1.062)
H16: force (-0.003, -0.004, 0.001); at (1.905, 1.865, -1.346)
H17: force (0.011, -0.007, -0.004); at (3.057, 0.573, -1.073)
H18: force (0.004, 0.006, 0.009); at (0.948, -0.558, -2.182)
H19: force (0.082, 0.061, -0.014); at (-0.569, -2.505, -1.580)
H20: force (-5.853, -2.657, 0.134); at (-2.191, -2.103, -1.485)
H21: force (0.094, 0.022, 0.008); at (-1.242, -1.074, -2.382)
H22: force (-0.008, -0.012, -0.007); at (-1.573, -0.907, 1.741)
H23: force (-0.022, -0.005, 0.005); at (-2.548, -1.996, 0.761)
H24: force (0.005, -0.006, 0.005); at (-0.874, -2.428, 1.153)

Bond to hydrogen, length, relaxed length, force on H away from its neighbour:
C1–H10 1.089 1.089 0.007
C1–H11 1.091 1.091 -0.016
C1–H12 1.089 1.089 0.005
C2–H13 1.090 1.090 0.022
C3–H14 1.090 1.090 -0.005
C3–H15 1.091 1.091 -0.020
C4–H16 1.094 1.094 -0.004
C4–H17 1.091 1.091 0.013
C5–H18 1.079 1.079 -0.011
C8–H19 1.099 1.099 0.013
C8–H20 0.957 1.087 6.429
C8–H21 1.088 1.088 0.013
C9–H22 1.087 1.087 -0.013
C9–H23 1.088 1.088 0.021
C9–H24 1.098 1.098 0.009

**O=[N+]([O-])c1ccc(-c2cc(C3CCC3)no2)cc1**

Energy above the relaxed shape: 6.577 eV

O1: force (-1.173, 1.675, -1.205); at (4.291, -2.416, -4.076)
N2: force (-1.033, -2.012, -0.697); at (4.511, -2.430, -2.883)
O3: force (2.101, -0.407, 2.432); at (5.410, -3.116, -2.490)
C4: force (-3.635, 3.494, -11.930); at (3.481, -1.980, -1.933)
C5: force (5.620, -3.333, 4.213); at (3.622, -1.949, -0.698)
C6: force (-3.981, 4.515, 8.905); at (2.592, -1.613, 0.014)
C7: force (1.506, -3.517, -0.482); at (1.544, -0.749, -0.409)
C8: force (-1.506, 0.746, 0.893); at (0.563, -0.286, 0.496)
C9: force (-2.682, 2.041, 3.762); at (-0.599, 0.319, 0.234)
C10: force (3.410, -2.422, -0.832); at (-1.175, 0.682, 1.615)
C11: force (0.622, 1.266, 0.520); at (-2.466, 1.297, 1.947)
C12: force (3.018, -5.377, 2.643); at (-3.869, 0.880, 1.227)
C13: force (-7.023, 5.187, -1.022); at (-4.108, 2.250, 1.166)
C14: force (7.591, 0.731, 1.999); at (-2.823, 2.776, 1.271)
N15: force (-5.297, 2.330, -1.702); at (-0.236, 0.204, 2.558)
O16: force (4.325, -1.816, -1.420); at (0.671, -0.384, 1.858)
C17: force (2.309, -0.298, -0.558); at (1.330, -0.746, -1.801)
C18: force (3.225, -1.647, 15.038); at (2.285, -1.269, -2.665)
H19: force (-0.836, 0.421, 0.461); at (4.569, -2.421, -0.360)
H20: force (-0.185, -0.500, -3.853); at (2.690, -1.579, 1.296)
H21: force (0.194, -0.240, -1.162); at (-1.140, 0.726, -0.577)
H22: force (-0.819, 0.157, -1.185); at (-2.439, 1.322, 3.078)
H23: force (-0.582, -0.603, 0.212); at (-3.533, 0.502, 0.257)
H24: force (0.261, 1.646, -2.219); at (-4.367, 0.111, 1.974)
H25: force (0.216, -0.672, -0.849); at (-4.744, 2.717, 0.402)
H26: force (-0.678, -0.173, 1.881); at (-4.694, 2.660, 1.941)
H27: force (-0.184, 0.103, 0.275); at (-2.271, 2.796, 0.315)
H28: force (-2.078, -1.902, -1.616); at (-2.337, 3.674, 1.940)
H29: force (-1.637, 0.975, -0.579); at (0.514, -0.287, -2.241)
H30: force (-1.073, -0.365, -11.923); at (2.186, -1.295, -3.548)

Bond to hydrogen, length, relaxed length, force on H away from its neighbour:
C5–H19 1.111 1.078 -0.751
C6–H20 1.286 1.080 -3.868
C9–H21 1.056 1.074 0.700
C11–H22 1.132 1.089 -1.200
C12–H23 1.094 1.090 -0.158
C12–H24 1.182 1.087 -2.583
C13–H25 1.098 1.087 0.180
C13–H26 1.055 1.089 1.692
C14–H27 1.104 1.090 -0.328
C14–H28 1.221 1.086 -3.112
C17–H29 1.034 1.080 1.970
C18–H30 0.889 1.079 11.974

**Cc1ccc(/C=C/c2cccc(Cl)c2)cc1**

Energy above the relaxed shape: 1.261 eV

C1: force (-0.008, -0.017, -0.007); at (-0.086, 2.475, -4.950)
C2: force (-0.002, 0.025, 0.024); at (-0.090, 1.717, -3.653)
C3: force (-0.011, 0.011, -0.032); at (-0.190, 2.377, -2.428)
C4: force (0.000, -0.065, 0.038); at (-0.197, 1.678, -1.229)
C5: force (0.020, 0.321, 0.136); at (-0.098, 0.284, -1.214)
C6: force (-0.545, -3.377, -5.011); at (-0.082, -0.509, 0.015)
C7: force (1.188, 9.774, 4.244); at (0.008, -0.246, 1.235)
C8: force (-0.172, -2.784, 1.406); at (0.064, -0.841, 2.487)
C9: force (0.018, 0.343, -0.289); at (0.462, -0.243, 3.686)
C10: force (-0.053, -0.061, -0.098); at (0.539, -0.978, 4.862)
C11: force (-0.006, 0.005, -0.015); at (0.214, -2.328, 4.871)
C12: force (-0.066, -0.116, -0.021); at (-0.196, -2.917, 3.680)
Cl13: force (-0.003, -0.032, 0.018); at (-0.624, -4.596, 3.674)
C14: force (0.003, -0.468, 0.736); at (-0.278, -2.199, 2.500)
C15: force (0.005, -0.035, 0.078); at (-0.007, -0.378, -2.444)
C16: force (-0.007, 0.006, 0.002); at (-0.001, 0.325, -3.640)
H17: force (0.005, 0.003, 0.006); at (-0.921, 2.171, -5.582)
H18: force (0.000, 0.012, 0.002); at (-0.164, 3.546, -4.778)
H19: force (0.005, -0.001, 0.000); at (0.831, 2.287, -5.508)
H20: force (0.001, -0.012, 0.001); at (-0.270, 3.457, -2.414)
H21: force (0.017, -0.012, 0.048); at (-0.292, 2.225, -0.302)
H22: force (-0.054, -0.335, -0.771); at (-0.141, -1.582, -0.135)
H23: force (-0.361, -3.227, -0.442); at (0.142, 1.035, 1.420)
H24: force (0.000, 0.006, -0.051); at (0.720, 0.808, 3.690)
H25: force (0.003, 0.026, -0.008); at (0.853, -0.499, 5.778)
H26: force (0.001, 0.005, 0.000); at (0.265, -2.916, 5.775)
H27: force (0.019, 0.015, -0.015); at (-0.620, -2.697, 1.605)
H28: force (-0.001, -0.009, 0.006); at (0.063, -1.457, -2.457)
H29: force (0.002, -0.004, 0.015); at (0.073, -0.213, -4.576)

Bond to hydrogen, length, relaxed length, force on H away from its neighbour:
C1–H17 1.090 1.090 -0.008
C1–H18 1.088 1.088 0.012
C1–H19 1.090 1.090 0.004
C3–H20 1.083 1.083 -0.012
C4–H21 1.081 1.081 0.034
C6–H22 1.085 1.085 0.441
C7–H23 1.301 1.085 -3.277
C9–H24 1.082 1.082 0.006
C10–H25 1.080 1.080 0.006
C11–H26 1.080 1.080 -0.003
C14–H27 1.080 1.080 -0.001
C15–H28 1.081 1.081 0.009
C16–H29 1.082 1.082 -0.011

**Cc1ccc(CBC#N)cc1**

Energy above the relaxed shape: 4.412 eV

C1: force (3.612, -0.807, -4.187); at (-1.969, -2.738, 0.085)
C2: force (-1.551, -1.231, 2.899); at (-0.885, -1.620, -0.178)
C3: force (-3.549, -2.609, -6.614); at (-1.146, -0.581, -1.047)
C4: force (5.105, 0.534, 5.629); at (-0.303, 0.346, -1.455)
C5: force (-1.872, 2.450, -4.363); at (0.909, 0.581, -0.480)
C6: force (-8.038, -0.372, 0.407); at (1.873, 1.802, -0.513)
B7: force (-0.486, 1.117, -0.332); at (0.785, 2.569, 0.283)
C8: force (1.770, -1.035, 8.132); at (0.878, 2.748, 1.795)
N9: force (-1.412, 0.579, -7.495); at (1.087, 2.690, 3.030)
C10: force (0.343, -5.995, 6.400); at (0.991, -0.212, 0.525)
C11: force (0.299, 1.679, 0.519); at (0.122, -1.433, 0.738)
H12: force (-1.142, 0.649, 0.160); at (-1.373, -3.596, 0.487)
H13: force (-1.451, 0.357, 1.224); at (-2.763, -2.358, 0.628)
H14: force (0.239, 0.520, 2.139); at (-2.304, -3.068, -0.993)
H15: force (1.733, 0.948, 3.645); at (-1.953, -0.878, -2.107)
H16: force (-0.862, 2.469, -3.186); at (-0.385, 1.060, -2.136)
H17: force (6.343, -1.280, 2.956); at (2.738, 1.702, -0.147)
H18: force (0.437, 1.691, -4.678); at (1.861, 2.051, -1.462)
H19: force (0.545, -0.706, -0.231); at (-0.168, 3.183, -0.168)
H20: force (-0.980, 0.240, -1.280); at (1.770, -0.109, 1.350)
H21: force (0.921, 0.801, -1.743); at (0.040, -2.004, 1.731)

Bond to hydrogen, length, relaxed length, force on H away from its neighbour:
C1–H12 1.119 1.087 -1.048
C1–H13 1.034 1.092 1.888
C1–H14 1.176 1.087 -2.175
C3–H15 1.365 1.081 -4.062
C4–H16 0.990 1.082 4.043
C6–H17 0.945 1.086 7.090
C6–H18 0.981 1.085 4.948
B7–H19 1.220 1.185 -0.696
C10–H20 1.139 1.082 -1.575
C11–H21 1.148 1.082 -1.971